## Bonds broken and formed (computed, isolated molecules, 298.15 K, bond dissociation enthalpies in kcal/mol, from a machine-learned potential, ±0.5 kcal/mol)

CC1CCC([N+](=O)[O-])C1 + hydrogen bromide, Br → O=[N+]([O-])C1CCC(Br)C1 + methane, C; broken C-C in CC1CCC([N+](=O)[O-])C1 87.6, Br-H in hydrogen bromide, Br 87.2; formed C-Br in O=[N+]([O-])C1CCC(Br)C1 69.4, C-H in methane, C 104.7; ΔH 174.8 - 174.1 = 0.7 kcal/mol

CCC1CCC(C(F)(F)F)C1 + chloromethane, CCl → CC1CCC(C(F)(F)F)C1 + chloroethane, CCCl; broken C-C in CCC1CCC(C(F)(F)F)C1 86.2, C-Cl in chloromethane, CCl 83.6; formed C-C in CC1CCC(C(F)(F)F)C1 87.2, C-Cl in chloroethane, CCCl 84.7; ΔH 169.8 - 171.9 = -2.1 kcal/mol